Reaction thermochemistry, calculated (gas phase, 298.15 K, machine-learned potential, ±0.02 eV):

reaction: reaction enthalpy (eV), ΔG (eV)
CP(C)(=O)CCCBr -> C=CCP(C)(C)=O + Br: 0.735, 0.238
CP(C)(=O)CCCBr + C -> CCCBr + CP(C)(C)=O: 0.086, -0.006
CP(C)(=O)CCCBr + ClCl -> CP(C)(=O)C(Cl)CCBr + Cl: -1.233, -1.214
CP(C)(=O)CCCBr + C -> CCBr + CCP(C)(C)=O: 0.150, 0.023
CP(C)(=O)CCCBr + N -> CP(C)(=O)CCCN + Br: 0.197, 0.238
CP(C)(=O)CCCBr + Cl -> CP(C)(=O)CCCCl + Br: 0.095, 0.092
CP(C)(=O)CCCBr + ClCl -> CP(C)(=O)CCC(Cl)Br + Cl: -1.179, -1.152